Calculated positions (Å) and forces (eV/Å, ±0.009), one bond to hydrogen stretched or pressed. Atoms in the order of the SMILES, hydrogens last

| molecule | bond | relaxed length (Å) | length (Å) | force on H, away from its neighbour (eV/Å) | energy above the relaxed shape (eV) |
| --- | --- | --- | --- | --- | --- |
| ClC[C@H]1CCC=C[C@@H]1c1ccncc1 | C14–H28 | 1.08 | 1.29 | -4.17 | 0.55 |
| C=C[C@H](N)[S@@](C)=O | C1–H9 | 1.09 | 1.19 | -2.82 | 0.17 |

## ClC[C@H]1CCC=C[C@@H]1c1ccncc1

Cl1: at (-1.23, 2.42, 1.86); force (0.01, 0.01, -0.01)
C2: at (-0.81, 2.07, 0.15); force (0.00, 0.00, 0.01)
C3: at (0.40, 1.16, 0.03); force (0.00, 0.00, 0.01)
C4: at (1.67, 1.77, 0.60); force (-0.01, 0.00, -0.01)
C5: at (2.89, 0.95, 0.21); force (-0.02, -0.02, -0.01)
C6: at (2.64, -0.52, 0.41); force (0.02, -0.01, -0.01)
C7: at (1.43, -1.04, 0.62); force (-0.02, 0.02, 0.00)
C8: at (0.16, -0.23, 0.64); force (0.04, 0.02, -0.03)
C9: at (-0.96, -0.95, -0.07); force (0.01, 0.14, 0.25)
C10: at (-0.77, -1.54, -1.32); force (-0.07, -0.03, 0.00)
C11: at (-1.85, -2.15, -1.95); force (0.00, -0.03, -0.05)
N12: at (-3.08, -2.21, -1.43); force (0.09, 0.03, 0.02)
C13: at (-3.25, -1.64, -0.24); force (-0.17, 0.07, 0.19)
C14: at (-2.24, -1.01, 0.48); force (-0.70, 1.49, 3.31)
H15: at (-0.61, 3.04, -0.31); force (0.00, -0.01, 0.01)
H16: at (-1.69, 1.63, -0.29); force (-0.01, 0.00, 0.00)
H17: at (0.54, 1.02, -1.05); force (0.00, 0.00, 0.00)
H18: at (1.58, 1.82, 1.69); force (0.00, 0.00, 0.00)
H19: at (1.78, 2.80, 0.24); force (0.00, 0.00, 0.00)
H20: at (3.15, 1.13, -0.84); force (0.00, 0.00, 0.00)
H21: at (3.76, 1.25, 0.80); force (0.01, 0.01, 0.00)
H22: at (3.51, -1.18, 0.40); force (0.00, 0.00, 0.00)
H23: at (1.33, -2.11, 0.79); force (0.00, -0.01, 0.00)
H24: at (-0.15, -0.09, 1.68); force (-0.01, -0.01, -0.01)
H25: at (0.20, -1.53, -1.79); force (0.01, 0.01, 0.01)
H26: at (-1.72, -2.61, -2.92); force (0.00, 0.01, 0.01)
H27: at (-4.25, -1.70, 0.18); force (0.00, 0.00, 0.00)
H28: at (-2.49, -0.48, 1.63); force (0.81, -1.69, -3.73)

## C=C[C@H](N)[S@@](C)=O

C1: at (1.51, -1.35, 0.97); force (0.69, -1.01, 2.33)
C2: at (0.22, -1.30, 0.64); force (0.02, -0.03, 0.08)
C3: at (-0.29, -0.75, -0.65); force (0.03, 0.02, -0.01)
N4: at (0.70, -0.17, -1.50); force (0.01, -0.01, 0.04)
S5: at (-1.70, 0.44, -0.31); force (-0.01, -0.02, 0.02)
C6: at (-0.81, 1.62, 0.70); force (0.00, 0.02, 0.03)
O7: at (-1.91, 1.10, -1.62); force (-0.01, 0.01, -0.02)
H8: at (2.29, -1.02, 0.30); force (0.06, -0.02, 0.06)
H9: at (1.85, -1.80, 2.02); force (-0.79, 1.07, -2.49)
H10: at (-0.53, -1.68, 1.32); force (-0.01, 0.00, 0.01)
H11: at (-0.83, -1.52, -1.20); force (0.00, -0.01, 0.00)
H12: at (0.23, 0.30, -2.27); force (-0.01, 0.01, -0.02)
H13: at (1.25, 0.51, -1.00); force (-0.01, 0.00, -0.01)
H14: at (0.07, 1.97, 0.16); force (0.00, 0.00, 0.00)
H15: at (-1.49, 2.45, 0.87); force (0.01, -0.01, -0.01)
H16: at (-0.53, 1.16, 1.65); force (0.00, 0.00, 0.00)